# Computed electron affinities of radicals (gas phase, 298.15 K, ±0.5 kcal/mol)

radical: anion | electron affinity (kcal/mol)
CC(C)CC#CC[NH]: CC(C)CC#CC[NH-] | 22.2